Tautomeric equilibria, computed (isolated molecules, 298.15 K, ±0.4 kcal/mol):

| tautomer A | tautomer B | ΔH (A to B) (kcal/mol) | ΔG (A to B) (kcal/mol) | B at equilibrium (%) |
| --- | --- | --- | --- | --- |
| CC=C1C=CC(S)=N1 | C=Cc1ccc(S)[nH]1 | -4.8 | -5.0 | >99 |
| CCC1=NC(=S)C=C1 | C=Cc1ccc(S)[nH]1 | -12.0 | -12.1 | >99 |
| C=CC1=CCC(S)=N1 | C=Cc1ccc(S)[nH]1 | -11.0 | -11.4 | >99 |
| CC=C1C=CC(=S)N1 | C=Cc1ccc(S)[nH]1 | 4.0 | 3.9 | <1 |
| OC1=CCCCC1S | O=C1CCCCC1S | -8.4 | -8.8 | >99 |
| OC1=C(S)CCCC1 | O=C1CCCCC1S | -4.3 | -4.5 | >99 |
| OC1CCCCC1=S | O=C1CCCCC1S | -7.8 | -8.4 | >99 |
| OC1CCCC=C1S | O=C1CCCCC1S | -11.8 | -11.8 | >99 |
| C=C(O)COC(=O)C(N)N(C)C | CC(=O)COC(=O)C(N)N(C)C | -9.8 | -10.5 | >99 |
| C=C(O)COC(O)C(=N)N(C)C | CC(=O)COC(=O)C(N)N(C)C | -20.3 | -20.6 | >99 |
| CC(=O)COC(O)C(=N)N(C)C | CC(=O)COC(=O)C(N)N(C)C | -9.3 | -9.1 | >99 |
| CC(O)=COC(O)C(=N)N(C)C | CC(=O)COC(=O)C(N)N(C)C | -16.7 | -16.6 | >99 |